**Binding of pairs of molecules (calculated, gas phase, best geometry found, against the relaxed molecules far apart, ±0.4 kJ/mol)**

pair                                    energy gained on contact (kJ/mol)  closest contact
C=NCCF with COC (dimethyl ether)        18                                 H···O 2.51 Å
C/C(O)=C/N with C1CO1 (ethylene oxide)  21                                 H···O 2.13 Å
NCC(N)=S with CCO (ethanol)             35                                 H···O 2.36 Å